# Conformers (computed, isolated molecules, atoms numbered as in the SMILES, hydrogens last, from a machine-learned potential, ±0.1 kcal/mol)

## CC(=O)N/C=C/[C@@H](C=O)P(C)C

conformer	shape	relative energy (kcal/mol)
1	C1-C2-N4-C5 180°; C2-N4-C5-C6 -179°; C5-C6-C7-C8 143°; C6-C7-C8-O9 21°; C6-C7-P10-C11 -42°	0.00
2	C1-C2-N4-C5 -178°; C2-N4-C5-C6 178°; C5-C6-C7-C8 120°; C6-C7-C8-O9 -150°; C6-C7-P10-C11 177°	1.88
3	C1-C2-N4-C5 1°; C2-N4-C5-C6 178°; C5-C6-C7-C8 140°; C6-C7-C8-O9 20°; C6-C7-P10-C11 -42°	1.96
4	C1-C2-N4-C5 -177°; C2-N4-C5-C6 -179°; C5-C6-C7-C8 117°; C6-C7-C8-O9 119°; C6-C7-P10-C11 173°	2.00
5	C1-C2-N4-C5 178°; C2-N4-C5-C6 1°; C5-C6-C7-C8 131°; C6-C7-C8-O9 -148°; C6-C7-P10-C11 -174°	2.57

## CC(=O)N/C=C\[C@@H](C=O)P(C)C

conformer	shape	relative energy (kcal/mol)
1	C1-C2-N4-C5 -174°; C2-N4-C5-C6 -176°; C5-C6-C7-C8 -36°; C6-C7-C8-O9 28°; C6-C7-P10-C11 49°; hydrogen bond N4-H···O9 1.87 Å	0.00
2	C1-C2-N4-C5 177°; C2-N4-C5-C6 -179°; C5-C6-C7-C8 -61°; C6-C7-C8-O9 97°; C6-C7-P10-C11 172°; hydrogen bond N4-H···O9 2.20 Å	0.62
3	C1-C2-N4-C5 177°; C2-N4-C5-C6 177°; C5-C6-C7-C8 69°; C6-C7-C8-O9 -101°; C6-C7-P10-C11 172°; hydrogen bond N4-H···O9 2.14 Å	0.64
4	C1-C2-N4-C5 174°; C2-N4-C5-C6 176°; C5-C6-C7-C8 69°; C6-C7-C8-O9 -101°; C6-C7-P10-C11 173°; hydrogen bond N4-H···O9 2.15 Å	0.67
5	C1-C2-N4-C5 173°; C2-N4-C5-C6 177°; C5-C6-C7-C8 69°; C6-C7-C8-O9 -101°; C6-C7-P10-C11 71°; hydrogen bond N4-H···O9 2.15 Å	0.69

## C[S@@](=O)[C@@](C)(N)C#N

conformer	shape	relative energy (kcal/mol)
1	C1-S2-C4-C5 173°; S2-C4-N6-H15 -45°	0.00
2	C1-S2-C4-C5 175°; S2-C4-N6-H15 -167°; hydrogen bond N6-H···O3 2.27 Å	1.61
3	C1-S2-C4-C5 82°; S2-C4-N6-H15 50°	1.64
4	C1-S2-C4-C5 78°; S2-C4-N6-H15 57°	2.21
5	C1-S2-C4-C5 -169°; S2-C4-N6-H15 100°	3.76

## C[S@@](=O)[C@](C)(N)C#N

conformer	shape	relative energy (kcal/mol)
1	C1-S2-C4-C5 -55°; S2-C4-N6-H15 58°	0.00
2	C1-S2-C4-C5 -166°; S2-C4-N6-H15 56°	1.87
3	C1-S2-C4-C5 57°; S2-C4-N6-H15 -50°; hydrogen bond N6-H···O3 2.30 Å	2.02
4	C1-S2-C4-C5 -54°; S2-C4-N6-H15 61°	2.43
5	C1-S2-C4-C5 -72°; S2-C4-N6-H15 -72°	2.73